Proton affinities of CN(C)C1CC(CN)CCC1C1CC1, calculated (isolated molecules, 298.15 K, ±0.03 eV)

ion formed: atom | proton affinity (eV)
- C[NH+](C)C1CC(CN)CCC1C1CC1: N | 10.524
- CN(C)C1CC(C[NH3+])CCC1C1CC1: N | 9.658